Reaction enthalpies from bond strengths (calculated, isolated molecules, 298.15 K, bond dissociation enthalpies in kcal/mol, ±0.6 kcal/mol)

CC(C)c1cc(F)cc(C#N)c1 + chlorine (ClCl) → hydrogen chloride (Cl) + CC(CCl)c1cc(F)cc(C#N)c1: ΔH -27.9 kcal/mol
  broken: H-C in CC(C)c1cc(F)cc(C#N)c1 101.8, Cl-Cl in chlorine (ClCl) 57.8
  formed: H-Cl in hydrogen chloride (Cl) 103.0, C-Cl in CC(CCl)c1cc(F)cc(C#N)c1 84.5

C=CCn1ccc(=O)cc1 + chlorine (ClCl) → C=CCn1ccc(=O)cc1Cl + hydrogen chloride (Cl): ΔH -26.7 kcal/mol
  broken: C-H in C=CCn1ccc(=O)cc1 111.8, Cl-Cl in chlorine (ClCl) 57.8
  formed: C-Cl in C=CCn1ccc(=O)cc1Cl 93.3, H-Cl in hydrogen chloride (Cl) 103.0